Electron affinities of radicals, calculated (isolated molecules, 298.15 K, machine-learned potential, ±1.9 kJ/mol):

radical: anion | electron affinity (kJ/mol)
- COC(=O)[CH]N=C=N: COC(=O)[CH-]N=C=N | 174.3